Computed conformers of N#C/C=C/C=C\C=C/CCl (gas phase, atoms numbered as in the SMILES, hydrogens last, machine-learned potential, ±0.1 kcal/mol)

conformer,shape,energy above the lowest (kcal/mol)
1,C3-C4-C5-C6 180°; C5-C6-C7-C8 177°; C7-C8-C9-Cl10 114°,0.00
2,C3-C4-C5-C6 175°; C5-C6-C7-C8 -57°; C7-C8-C9-Cl10 119°,1.76
3,C3-C4-C5-C6 -175°; C5-C6-C7-C8 53°; C7-C8-C9-Cl10 125°,1.88